## Bond dissociation enthalpy by substituent (computed, isolated molecules, 298.15 K, ±0.02 eV)

| substituent | molecule | product | bond dissociation enthalpy (eV) |
| --- | --- | --- | --- |
| methylthio | CSCOC(=O)C(O)C(F)(F)F | CSCOC(=O)[CH]C(F)(F)F + [OH] | 4.111 |
| nitro | O=C(OC[N+](=O)[O-])C(O)C(F)(F)F | O=C([CH]C(F)(F)F)OC[N+](=O)[O-] + [OH] | 4.018 |
| isopropyl | CC(C)COC(=O)C(O)C(F)(F)F | CC(C)COC(=O)[CH]C(F)(F)F + [OH] | 4.071 |
| acetamido | CC(=O)NCOC(=O)C(O)C(F)(F)F | CC(=O)NCOC(=O)[CH]C(F)(F)F + [OH] | 4.032 |
| methoxycarbonyl | COC(=O)COC(=O)C(O)C(F)(F)F | COC(=O)COC(=O)[CH]C(F)(F)F + [OH] | 4.053 |
| dimethylamino | CN(C)COC(=O)C(O)C(F)(F)F | CN(C)COC(=O)[CH]C(F)(F)F + [OH] | 4.086 |
| H | COC(=O)C(O)C(F)(F)F | COC(=O)[CH]C(F)(F)F + [OH] | 4.056 |
| methylsulfonyl | CS(=O)(=O)COC(=O)C(O)C(F)(F)F | CS(=O)(=O)COC(=O)[CH]C(F)(F)F + [OH] | 4.026 |
| hydroxy | O=C(OCO)C(O)C(F)(F)F | O=C([CH]C(F)(F)F)OCO + [OH] | 4.038 |
| acetyl | CC(=O)COC(=O)C(O)C(F)(F)F | CC(=O)COC(=O)[CH]C(F)(F)F + [OH] | 4.054 |
| phenyl | O=C(OCc1ccccc1)C(O)C(F)(F)F | O=C([CH]C(F)(F)F)OCc1ccccc1 + [OH] | 4.067 |
| methoxy | COCOC(=O)C(O)C(F)(F)F | COCOC(=O)[CH]C(F)(F)F + [OH] | 4.098 |
| bromo | O=C(OCBr)C(O)C(F)(F)F | O=C([CH]C(F)(F)F)OCBr + [OH] | 4.109 |
| formyl | O=CCOC(=O)C(O)C(F)(F)F | O=CCOC(=O)[CH]C(F)(F)F + [OH] | 4.075 |
| carboxy | O=C(O)COC(=O)C(O)C(F)(F)F | O=C(O)COC(=O)[CH]C(F)(F)F + [OH] | 4.048 |
| benzyl | O=C(OCCc1ccccc1)C(O)C(F)(F)F | O=C([CH]C(F)(F)F)OCCc1ccccc1 + [OH] | 4.062 |
| mercapto | O=C(OCS)C(O)C(F)(F)F | O=C([CH]C(F)(F)F)OCS + [OH] | 4.038 |
| ethyl | CCCOC(=O)C(O)C(F)(F)F | CCCOC(=O)[CH]C(F)(F)F + [OH] | 4.079 |
| carbamoyl | NC(=O)COC(=O)C(O)C(F)(F)F | NC(=O)COC(=O)[CH]C(F)(F)F + [OH] | 4.092 |
| methyl | CCOC(=O)C(O)C(F)(F)F | CCOC(=O)[CH]C(F)(F)F + [OH] | 4.064 |
| vinyl | C=CCOC(=O)C(O)C(F)(F)F | C=CCOC(=O)[CH]C(F)(F)F + [OH] | 4.062 |
| tert-butyl | CC(C)(C)COC(=O)C(O)C(F)(F)F | CC(C)(C)COC(=O)[CH]C(F)(F)F + [OH] | 4.054 |
| cyclopropyl | O=C(OCC1CC1)C(O)C(F)(F)F | O=C([CH]C(F)(F)F)OCC1CC1 + [OH] | 4.077 |
| hydroxymethyl | O=C(OCCO)C(O)C(F)(F)F | O=C([CH]C(F)(F)F)OCCO + [OH] | 4.066 |
| fluoro | O=C(OCF)C(O)C(F)(F)F | O=C([CH]C(F)(F)F)OCF + [OH] | 4.033 |
| acetoxy | CC(=O)OCOC(=O)C(O)C(F)(F)F | CC(=O)OCOC(=O)[CH]C(F)(F)F + [OH] | 4.071 |
| ethynyl | C#CCOC(=O)C(O)C(F)(F)F | C#CCOC(=O)[CH]C(F)(F)F + [OH] | 4.044 |
| aminomethyl | NCCOC(=O)C(O)C(F)(F)F | NCCOC(=O)[CH]C(F)(F)F + [OH] | 4.078 |
| chloro | O=C(OCCl)C(O)C(F)(F)F | O=C([CH]C(F)(F)F)OCCl + [OH] | 4.032 |
| cyano | N#CCOC(=O)C(O)C(F)(F)F | N#CCOC(=O)[CH]C(F)(F)F + [OH] | 4.024 |
| trifluoromethyl | O=C(OCC(F)(F)F)C(O)C(F)(F)F | O=C([CH]C(F)(F)F)OCC(F)(F)F + [OH] | 4.022 |
| amino | NCOC(=O)C(O)C(F)(F)F | NCOC(=O)[CH]C(F)(F)F + [OH] | 4.012 |

| substituent | molecule | product | bond dissociation enthalpy (eV) |
| --- | --- | --- | --- |
| phenyl | CC(CCO)Cc1ccccc1 | [CH2]C(CCO)Cc1ccccc1 + [H] | 4.410 |
| carbamoyl | CC(CCO)CC(N)=O | [CH2]C(CCO)CC(N)=O + [H] | 4.412 |
| tert-butyl | CC(CCO)CC(C)(C)C | [CH2]C(CCO)CC(C)(C)C + [H] | 4.404 |
| formyl | CC(CC=O)CCO | [CH2]C(CC=O)CCO + [H] | 4.416 |
| H | CC(C)CCO | [CH2]C(C)CCO + [H] | 4.391 |
| methylsulfonyl | CC(CCO)CS(C)(=O)=O | [CH2]C(CCO)CS(C)(=O)=O + [H] | 4.465 |
| methyl | CCC(C)CCO | [CH2]C(CC)CCO + [H] | 4.383 |
| chloro | CC(CCl)CCO | [CH2]C(CCl)CCO + [H] | 4.437 |
| trifluoromethyl | CC(CCO)CC(F)(F)F | [CH2]C(CCO)CC(F)(F)F + [H] | 4.426 |
| methylthio | CSCC(C)CCO | [CH2]C(CCO)CSC + [H] | 4.411 |
| carboxy | CC(CCO)CC(=O)O | [CH2]C(CCO)CC(=O)O + [H] | 4.435 |
| dimethylamino | CC(CCO)CN(C)C | [CH2]C(CCO)CN(C)C + [H] | 4.412 |
| methoxy | COCC(C)CCO | [CH2]C(CCO)COC + [H] | 4.411 |
| ethyl | CCCC(C)CCO | [CH2]C(CCC)CCO + [H] | 4.385 |
| nitro | CC(CCO)C[N+](=O)[O-] | [CH2]C(CCO)C[N+](=O)[O-] + [H] | 4.409 |
| aminomethyl | CC(CCN)CCO | [CH2]C(CCN)CCO + [H] | 4.479 |
| isopropyl | CC(C)CC(C)CCO | [CH2]C(CCO)CC(C)C + [H] | 4.398 |
| acetoxy | CC(=O)OCC(C)CCO | [CH2]C(CCO)COC(C)=O + [H] | 4.436 |
| acetyl | CC(=O)CC(C)CCO | [CH2]C(CCO)CC(C)=O + [H] | 4.467 |
| hydroxy | CC(CO)CCO | [CH2]C(CO)CCO + [H] | 4.396 |
| cyclopropyl | CC(CCO)CC1CC1 | [CH2]C(CCO)CC1CC1 + [H] | 4.400 |
| acetamido | CC(=O)NCC(C)CCO | [CH2]C(CCO)CNC(C)=O + [H] | 4.430 |
| amino | CC(CN)CCO | [CH2]C(CN)CCO + [H] | 4.408 |
| cyano | CC(CC#N)CCO | [CH2]C(CC#N)CCO + [H] | 4.444 |
| vinyl | C=CCC(C)CCO | [CH2]C(CC=C)CCO + [H] | 4.409 |
| methoxycarbonyl | COC(=O)CC(C)CCO | [CH2]C(CCO)CC(=O)OC + [H] | 4.418 |
| fluoro | CC(CF)CCO | [CH2]C(CF)CCO + [H] | 4.416 |
| hydroxymethyl | CC(CCO)CCO | [CH2]C(CCO)CCO + [H] | 4.391 |
| ethynyl | C#CCC(C)CCO | C#CCC([CH2])CCO + [H] | 4.442 |
| benzyl | CC(CCO)CCc1ccccc1 | [CH2]C(CCO)CCc1ccccc1 + [H] | 4.396 |
| bromo | CC(CBr)CCO | [CH2]C(CBr)CCO + [H] | 4.429 |
| mercapto | CC(CS)CCO | [CH2]C(CS)CCO + [H] | 4.406 |

| substituent | molecule | product | bond dissociation enthalpy (eV) |
| --- | --- | --- | --- |
| formyl | O=CCC(=O)c1cccc(Cc2ccccc2)c1 | O=CCC(=O)c1cc[c]c(Cc2ccccc2)c1 + [H] | 4.886 |
| chloro | O=C(CCl)c1cccc(Cc2ccccc2)c1 | O=C(CCl)c1cc[c]c(Cc2ccccc2)c1 + [H] | 4.889 |
| fluoro | O=C(CF)c1cccc(Cc2ccccc2)c1 | O=C(CF)c1cc[c]c(Cc2ccccc2)c1 + [H] | 4.889 |
| mercapto | O=C(CS)c1cccc(Cc2ccccc2)c1 | O=C(CS)c1cc[c]c(Cc2ccccc2)c1 + [H] | 4.880 |
| ethyl | CCCC(=O)c1cccc(Cc2ccccc2)c1 | CCCC(=O)c1cc[c]c(Cc2ccccc2)c1 + [H] | 4.888 |
| methylthio | CSCC(=O)c1cccc(Cc2ccccc2)c1 | CSCC(=O)c1cc[c]c(Cc2ccccc2)c1 + [H] | 4.879 |
| bromo | O=C(CBr)c1cccc(Cc2ccccc2)c1 | O=C(CBr)c1cc[c]c(Cc2ccccc2)c1 + [H] | 4.883 |
| aminomethyl | NCCC(=O)c1cccc(Cc2ccccc2)c1 | NCCC(=O)c1cc[c]c(Cc2ccccc2)c1 + [H] | 4.884 |
| methoxy | COCC(=O)c1cccc(Cc2ccccc2)c1 | COCC(=O)c1cc[c]c(Cc2ccccc2)c1 + [H] | 4.884 |
| hydroxy | O=C(CO)c1cccc(Cc2ccccc2)c1 | O=C(CO)c1cc[c]c(Cc2ccccc2)c1 + [H] | 4.879 |
| cyano | N#CCC(=O)c1cccc(Cc2ccccc2)c1 | N#CCC(=O)c1cc[c]c(Cc2ccccc2)c1 + [H] | 4.884 |
| H | CC(=O)c1cccc(Cc2ccccc2)c1 | CC(=O)c1cc[c]c(Cc2ccccc2)c1 + [H] | 4.887 |
| vinyl | C=CCC(=O)c1cccc(Cc2ccccc2)c1 | C=CCC(=O)c1cc[c]c(Cc2ccccc2)c1 + [H] | 4.889 |
| ethynyl | C#CCC(=O)c1cccc(Cc2ccccc2)c1 | C#CCC(=O)c1cc[c]c(Cc2ccccc2)c1 + [H] | 4.887 |
| methyl | CCC(=O)c1cccc(Cc2ccccc2)c1 | CCC(=O)c1cc[c]c(Cc2ccccc2)c1 + [H] | 4.889 |
| amino | NCC(=O)c1cccc(Cc2ccccc2)c1 | NCC(=O)c1cc[c]c(Cc2ccccc2)c1 + [H] | 4.885 |
| hydroxymethyl | O=C(CCO)c1cccc(Cc2ccccc2)c1 | O=C(CCO)c1cc[c]c(Cc2ccccc2)c1 + [H] | 4.881 |